## Vibrations of C[C@@H](CCC(=O)O)c1ccccc1, C11H14O2, calculated (gas phase, harmonic)

Vibrational wavenumbers, cm⁻¹: 24, 32, 42, 94, 123, 200, 226, 236, 276, 296, 369, 411, 430, 516, 527, 553, 564, 627, 632, 657, 713, 750, 776, 818, 860, 867, 926, 929, 988, 994, 1005, 1014, 1025, 1050, 1076, 1097, 1119, 1129, 1171, 1174, 1200, 1209, 1230, 1275, 1313, 1322, 1343, 1352, 1392, 1397, 1413, 1430, 1465, 1483, 1488, 1504, 1504, 1533, 1631, 1652, 1814, 3033, 3038, 3054, 3060, 3087, 3099, 3108, 3119, 3168, 3170, 3185, 3194, 3206, 3772
Zero-point energy: 601 kJ/mol
Entropy at 298.15 K (vibrations below 60 cm^-1 counted as 60): 464.0 J/(mol K)
Rotational constants (GHz): 1.184, 0.525, 0.435